## Conformers (calculated, gas phase, atoms numbered as in the SMILES, hydrogens last, from a machine-learned potential, ±0.004 eV)

### CNC(=O)CC(=O)OC

{"conformer": "1", "shape": "C1-N2-C3-O4 -3°; N2-C3-C5-C6 -29°; C3-C5-C6-O7 35°; C5-C6-O8-C9 -177°; hydrogen bond N2-H···O7 1.98 Å", "delta_e_ev": 0.000}
{"conformer": "2", "shape": "C1-N2-C3-O4 6°; N2-C3-C5-C6 121°; C3-C5-C6-O7 127°; C5-C6-O8-C9 179°", "delta_e_ev": 0.149}
{"conformer": "3", "shape": "C1-N2-C3-O4 3°; N2-C3-C5-C6 139°; C3-C5-C6-O7 119°; C5-C6-O8-C9 177°", "delta_e_ev": 0.153}
{"conformer": "4", "shape": "C1-N2-C3-O4 -2°; N2-C3-C5-C6 147°; C3-C5-C6-O7 115°; C5-C6-O8-C9 176°", "delta_e_ev": 0.154}

### Sc1nc(-c2ccccc2)c[nH]1

{"conformer": "1", "shape": "H13-S1-C2-N3 1°; N3-C4-C5-C6 -180°", "delta_e_ev": 0.000}
{"conformer": "2", "shape": "H13-S1-C2-N3 179°; N3-C4-C5-C6 180°", "delta_e_ev": 0.062}